**Deprotonation enthalpies of CSC=CCS(C)(=O)=O, computed (isolated molecules, 298.15 K, ±0.5 kcal/mol)**

| ion formed | atom | deprotonation enthalpy (kcal/mol) |
| --- | --- | --- |
| CSC=C[CH-]S(C)(=O)=O | C | 348.1 |
| [CH2-]S(=O)(=O)CC=CSC | C | 364.4 |